Enthalpies of homolysis (calculated, gas phase, 298.15 K, some bonds left out, machine-learned potential, ±2 kJ/mol)

**CC(=O)NCC(C)S(C)(=O)=O**

| bond | radicals formed | enthalpy of homolysis (kJ/mol) |
| --- | --- | --- |
| N-H | CC(=O)[N]CC(C)S(C)(=O)=O + hydrogen atom ([H]) | 457.5 |
| C-H | [CH2]S(=O)(=O)C(C)CNC(C)=O + hydrogen atom ([H]) | 437.1 |
| C-H | [CH2]C(CNC(C)=O)S(C)(=O)=O + hydrogen atom ([H]) | 424.9 |
| C-H | [CH2]C(=O)NCC(C)S(C)(=O)=O + hydrogen atom ([H]) | 411.6 |
| C-H | C[C](CNC(C)=O)S(C)(=O)=O + hydrogen atom ([H]) | 410.5 |
| C-N | acetyl radical (C[C]=O) + CC(C[NH])S(C)(=O)=O | 408.8 |
| C-N | CC([NH])=O + [CH2]C(C)S(C)(=O)=O | 405.9 |
| C-C | CC(=O)NC[CH]S(C)(=O)=O + methyl radical ([CH3]) | 387.5 |
| C-H | CC(=O)N[CH]C(C)S(C)(=O)=O + hydrogen atom ([H]) | 380.8 |
| C-C | methyl radical ([CH3]) + CC(CN[C]=O)S(C)(=O)=O | 374.5 |
| C-C | [CH2]NC(C)=O + C[CH]S(C)(=O)=O | 359.0 |
| C-S | C[CH]CNC(C)=O + C[S](=O)=O | 309.0 |
| C-S | CC(=O)NCC(C)[S](=O)=O + methyl radical ([CH3]) | 299.3 |

**CC(=O)NCC(C)[N+](=O)[O-]**

| bond | radicals formed | enthalpy of homolysis (kJ/mol) |
| --- | --- | --- |
| N-H | CC(=O)[N]CC(C)[N+](=O)[O-] + hydrogen atom ([H]) | 458.1 |
| C-H | [CH2]C(CNC(C)=O)[N+](=O)[O-] + hydrogen atom ([H]) | 431.8 |
| C-N | CC([NH])=O + [CH2]C(C)[N+](=O)[O-] | 412.6 |
| C-H | [CH2]C(=O)NCC(C)[N+](=O)[O-] + hydrogen atom ([H]) | 412.3 |
| C-N | acetyl radical (C[C]=O) + CC(C[NH])[N+](=O)[O-] | 411.6 |
| C-H | C[C](CNC(C)=O)[N+](=O)[O-] + hydrogen atom ([H]) | 396.2 |
| C-H | CC(=O)N[CH]C(C)[N+](=O)[O-] + hydrogen atom ([H]) | 391.1 |
| C-C | CC(=O)NC[CH][N+](=O)[O-] + methyl radical ([CH3]) | 378.6 |
| C-C | methyl radical ([CH3]) + CC(CN[C]=O)[N+](=O)[O-] | 375.6 |
| C-C | [CH2]NC(C)=O + C[CH][N+](=O)[O-] | 343.6 |
| C-N | C[CH]CNC(C)=O + O=[N+][O-] | 269.6 |

**CC(=O)NCC(C)c1ccccc1**

| bond | radicals formed | enthalpy of homolysis (kJ/mol) |
| --- | --- | --- |
| C-H | CC(=O)NCC(C)c1cc[c]cc1 + hydrogen atom ([H]) | 472.5 |
| C-H | CC(=O)NCC(C)c1c[c]ccc1 + hydrogen atom ([H]) | 470.4 |
| C-H | CC(=O)NCC(C)c1[c]cccc1 + hydrogen atom ([H]) | 467.9 |
| N-H | CC(=O)[N]CC(C)c1ccccc1 + hydrogen atom ([H]) | 452.6 |
| C-C | C[CH]CNC(C)=O + phenyl radical ([c]1ccccc1) | 430.6 |
| C-H | [CH2]C(CNC(C)=O)c1ccccc1 + hydrogen atom ([H]) | 424.6 |
| C-H | [CH2]C(=O)NCC(C)c1ccccc1 + hydrogen atom ([H]) | 411.7 |
| C-N | acetyl radical (C[C]=O) + CC(C[NH])c1ccccc1 | 408.0 |
| C-N | CC([NH])=O + [CH2]C(C)c1ccccc1 | 407.9 |
| C-H | CC(=O)N[CH]C(C)c1ccccc1 + hydrogen atom ([H]) | 390.5 |
| C-H | C[C](CNC(C)=O)c1ccccc1 + hydrogen atom ([H]) | 372.8 |
| C-C | methyl radical ([CH3]) + CC(CN[C]=O)c1ccccc1 | 370.7 |
| C-C | CC(=O)NC[CH]c1ccccc1 + methyl radical ([CH3]) | 342.6 |
| C-C | [CH2]NC(C)=O + C[CH]c1ccccc1 | 300.7 |

**CC(=O)OCC(C)C(=O)N=[N+]=[N-]**

| bond | radicals formed | enthalpy of homolysis (kJ/mol) |
| --- | --- | --- |
| C-H | [CH2]C(COC(C)=O)C(=O)N=[N+]=[N-] + hydrogen atom ([H]) | 429.1 |
| C-O | acetyl radical (C[C]=O) + CC(C[O])C(=O)N=[N+]=[N-] | 418.9 |
| C-H | CC(=O)O[CH]C(C)C(=O)N=[N+]=[N-] + hydrogen atom ([H]) | 413.5 |
| C-H | [CH2]C(=O)OCC(C)C(=O)N=[N+]=[N-] + hydrogen atom ([H]) | 412.7 |
| C-C | methyl radical ([CH3]) + CC(CO[C]=O)C(=O)N=[N+]=[N-] | 397.3 |
| C-H | C[C](COC(C)=O)C(=O)N=[N+]=[N-] + hydrogen atom ([H]) | 380.1 |
| C-O | CC([O])=O + [CH2]C(C)C(=O)N=[N+]=[N-] | 373.1 |
| C-C | C[CH]COC(C)=O + [N-]=[N+]=N[C]=O | 371.4 |
| C-C | CC(=O)OC[CH]C(=O)N=[N+]=[N-] + methyl radical ([CH3]) | 352.6 |
| C-C | [CH2]OC(C)=O + C[CH]C(=O)N=[N+]=[N-] | 336.8 |
| C-N | CC(=O)OCC(C)[C]=O + [N]=[N+]=[N-] | 329.2 |

**CC(=O)OCC(C)C(=O)O**

| bond | radicals formed | enthalpy of homolysis (kJ/mol) |
| --- | --- | --- |
| O-H | CC(=O)OCC(C)C([O])=O + hydrogen atom ([H]) | 458.3 |
| C-O | CC(=O)OCC(C)[C]=O + hydroxyl radical ([OH]) | 457.2 |
| C-H | [CH2]C(COC(C)=O)C(=O)O + hydrogen atom ([H]) | 428.9 |
| C-O | acetyl radical (C[C]=O) + CC(C[O])C(=O)O | 417.5 |
| C-H | CC(=O)O[CH]C(C)C(=O)O + hydrogen atom ([H]) | 415.0 |
| C-H | [CH2]C(=O)OCC(C)C(=O)O + hydrogen atom ([H]) | 412.1 |
| C-C | methyl radical ([CH3]) + CC(CO[C]=O)C(=O)O | 396.1 |
| C-H | C[C](COC(C)=O)C(=O)O + hydrogen atom ([H]) | 384.5 |
| C-C | C[CH]COC(C)=O + O=[C]O | 381.4 |
| C-O | CC([O])=O + [CH2]C(C)C(=O)O | 373.1 |
| C-C | CC(=O)OC[CH]C(=O)O + methyl radical ([CH3]) | 355.6 |
| C-C | [CH2]OC(C)=O + C[CH]C(=O)O | 340.9 |

**CC(=O)OCC(C)C(=O)OO**

| bond | radicals formed | enthalpy of homolysis (kJ/mol) |
| --- | --- | --- |
| C-H | [CH2]C(COC(C)=O)C(=O)OO + hydrogen atom ([H]) | 430.7 |
| C-O | acetyl radical (C[C]=O) + CC(C[O])C(=O)OO | 419.5 |
| C-H | CC(=O)O[CH]C(C)C(=O)OO + hydrogen atom ([H]) | 414.3 |
| C-H | [CH2]C(=O)OCC(C)C(=O)OO + hydrogen atom ([H]) | 412.4 |
| O-H | CC(=O)OCC(C)C(=O)O[O] + hydrogen atom ([H]) | 409.4 |
| C-C | methyl radical ([CH3]) + CC(CO[C]=O)C(=O)OO | 398.7 |
| C-H | C[C](COC(C)=O)C(=O)OO + hydrogen atom ([H]) | 389.5 |
| C-O | CC([O])=O + [CH2]C(C)C(=O)OO | 374.6 |
| C-C | CC(=O)OC[CH]C(=O)OO + methyl radical ([CH3]) | 359.2 |
| C-O | CC(=O)OCC(C)[C]=O + [O]O | 346.7 |
| C-C | [CH2]OC(C)=O + C[CH]C(=O)OO | 342.5 |
| O-O | CC(=O)OCC(C)C([O])=O + hydroxyl radical ([OH]) | 193.5 |

**CC(=O)OCC(C)C(C)(C)C**

| bond | radicals formed | enthalpy of homolysis (kJ/mol) |
| --- | --- | --- |
| C-H | [CH2]C(C)(C)C(C)COC(C)=O + hydrogen atom ([H]) | 425.5 |
| C-H | [CH2]C(COC(C)=O)C(C)(C)C + hydrogen atom ([H]) | 423.8 |
| C-O | acetyl radical (C[C]=O) + CC(C[O])C(C)(C)C | 418.3 |
| C-H | [CH2]C(=O)OCC(C)C(C)(C)C + hydrogen atom ([H]) | 412.3 |
| C-H | CC(=O)O[CH]C(C)C(C)(C)C + hydrogen atom ([H]) | 407.1 |
| C-H | C[C](COC(C)=O)C(C)(C)C + hydrogen atom ([H]) | 402.0 |
| C-C | methyl radical ([CH3]) + CC(CO[C]=O)C(C)(C)C | 393.2 |
| C-O | CC([O])=O + [CH2]C(C)C(C)(C)C | 370.9 |
| C-C | CC(=O)OC[CH]C(C)(C)C + methyl radical ([CH3]) | 363.9 |
| C-C | [CH2]OC(C)=O + C[CH]C(C)(C)C | 362.1 |
| C-C | C[C](C)C(C)COC(C)=O + methyl radical ([CH3]) | 357.6 |
| C-C | C[CH]COC(C)=O + tert-butyl radical (C[C](C)C) | 347.7 |

**CC(=O)OCC(C)C(N)=O**

| bond | radicals formed | enthalpy of homolysis (kJ/mol) |
| --- | --- | --- |
| N-H | CC(=O)OCC(C)C([NH])=O + hydrogen atom ([H]) | 473.9 |
| C-H | [CH2]C(COC(C)=O)C(N)=O + hydrogen atom ([H]) | 428.6 |
| C-N | CC(=O)OCC(C)[C]=O + amino radical ([NH2]) | 418.3 |
| C-O | acetyl radical (C[C]=O) + CC(C[O])C(N)=O | 416.8 |
| C-H | CC(=O)O[CH]C(C)C(N)=O + hydrogen atom ([H]) | 414.2 |
| C-H | [CH2]C(=O)OCC(C)C(N)=O + hydrogen atom ([H]) | 412.1 |
| C-C | methyl radical ([CH3]) + CC(CO[C]=O)C(N)=O | 398.3 |
| C-H | C[C](COC(C)=O)C(N)=O + hydrogen atom ([H]) | 383.0 |
| C-O | CC([O])=O + [CH2]C(C)C(N)=O | 379.8 |
| C-C | C[CH]COC(C)=O + N[C]=O | 364.4 |
| C-C | CC(=O)OC[CH]C(N)=O + methyl radical ([CH3]) | 356.9 |
| C-C | [CH2]OC(C)=O + C[CH]C(N)=O | 349.6 |